A distorted molecule, computed positions (Å), relaxed positions (Å), forces (kcal/mol/Å, ±0.2) and work on the way back, half of force times distance (kcal/mol). Atoms in the order of the SMILES, hydrogens last

## COC(=O)[C@@H](O)/C=C\[C@H]1CO1

atom x y z x0 y0 z0 Fx Fy Fz work
C1 -2.739 1.613 2.069 -2.830 1.663 1.986 -141.3 53.8 -123.0 12.9
O2 -2.340 0.862 0.974 -2.320 0.855 0.915 48.7 -30.1 -45.1 1.9
C3 -1.180 1.332 0.344 -1.230 1.335 0.326 -95.7 -64.6 8.0 2.2
O4 -0.704 2.316 0.724 -0.690 2.373 0.621 60.1 75.0 14.2 1.8
C5 -0.773 0.453 -0.810 -0.719 0.437 -0.789 56.0 30.9 -10.9 1.2
O6 0.372 1.151 -1.493 0.341 1.085 -1.436 -51.9 -55.0 0.6 2.6
C7 -0.405 -0.858 -0.243 -0.371 -0.918 -0.231 83.4 -65.5 -7.7 3.3
C8 0.788 -1.612 -0.363 0.757 -1.617 -0.382 -58.3 20.8 5.8 0.8
C9 2.009 -1.297 -1.140 1.970 -1.285 -1.152 -84.2 65.1 -22.5 2.2
C10 3.237 -1.688 -0.637 3.283 -1.640 -0.603 140.3 75.2 -9.3 4.9
O11 2.727 -2.377 -1.657 2.691 -2.444 -1.616 -30.8 -63.4 -61.2 1.4
H12 -3.079 2.664 1.623 -3.082 2.653 1.619 18.1 -41.8 30.5 0.1
H13 -2.072 1.744 2.750 -2.086 1.749 2.774 96.4 13.5 99.3 0.6
H14 -3.665 1.133 2.363 -3.712 1.146 2.344 3.9 -0.4 14.3 -0.2
H15 -1.612 0.295 -1.474 -1.551 0.310 -1.492 -3.4 9.0 -9.3 0.0
H16 0.511 1.931 -0.990 0.497 1.900 -0.942 4.0 27.8 18.1 0.0
H17 -1.185 -1.329 0.314 -1.165 -1.362 0.355 -9.1 -3.0 8.0 0.1
H18 0.853 -2.603 0.139 0.810 -2.585 0.104 -8.7 19.2 -6.4 0.5
H19 1.900 -0.415 -1.780 1.917 -0.479 -1.866 7.9 -11.9 4.4 0.3
H20 4.211 -1.101 -0.958 4.153 -1.074 -0.910 -44.5 -21.4 25.7 1.6
H21 3.264 -2.162 0.254 3.336 -2.102 0.375 9.1 -33.1 66.5 3.4

Sum of the work: 41.6 kcal/mol. Energy above the relaxed shape: 41.6 kcal/mol